Conformers, computed (gas phase, atoms numbered as in the SMILES, hydrogens last, ±0.1 kcal/mol)

C[Si](C)(C)/C=N/OC(=O)Cc1ccccc1:

{"conformer": "1", "shape": "C1-Si2-C5-N6 -141°; C5-N6-O7-C8 162°; N6-O7-C8-O9 177°; O7-C8-C10-C11 -64°; C8-C10-C11-C12 -37°", "relative_energy_kcal_per_mol": 0.00}
{"conformer": "2", "shape": "C1-Si2-C5-N6 -117°; C5-N6-O7-C8 173°; N6-O7-C8-O9 179°; O7-C8-C10-C11 -73°; C8-C10-C11-C12 133°", "relative_energy_kcal_per_mol": 0.04}
{"conformer": "3", "shape": "C1-Si2-C5-N6 -117°; C5-N6-O7-C8 174°; N6-O7-C8-O9 -179°; O7-C8-C10-C11 -74°; C8-C10-C11-C12 133°", "relative_energy_kcal_per_mol": 0.06}
{"conformer": "4", "shape": "C1-Si2-C5-N6 125°; C5-N6-O7-C8 -169°; N6-O7-C8-O9 2°; O7-C8-C10-C11 -82°; C8-C10-C11-C12 -74°", "relative_energy_kcal_per_mol": 0.83}

C[Si](C)(C)/C=N\OC(=O)Cc1ccccc1:

{"conformer": "1", "shape": "C1-Si2-C5-N6 -180°; C5-N6-O7-C8 162°; N6-O7-C8-O9 -8°; O7-C8-C10-C11 59°; C8-C10-C11-C12 -112°", "relative_energy_kcal_per_mol": 0.00}
{"conformer": "2", "shape": "C1-Si2-C5-N6 -177°; C5-N6-O7-C8 -167°; N6-O7-C8-O9 4°; O7-C8-C10-C11 -60°; C8-C10-C11-C12 -59°", "relative_energy_kcal_per_mol": 0.02}
{"conformer": "3", "shape": "C1-Si2-C5-N6 -179°; C5-N6-O7-C8 171°; N6-O7-C8-O9 177°; O7-C8-C10-C11 -77°; C8-C10-C11-C12 -59°", "relative_energy_kcal_per_mol": 0.49}

C[Si](C)(C)CC(=O)O/N=C\C#N:

{"conformer": "1", "shape": "C1-Si2-C5-C6 66°; Si2-C5-C6-O7 -86°; C5-C6-O8-N9 -176°; C6-O8-N9-C10 175°", "relative_energy_kcal_per_mol": 0.00}
{"conformer": "2", "shape": "C1-Si2-C5-C6 157°; Si2-C5-C6-O7 -100°; C5-C6-O8-N9 178°; C6-O8-N9-C10 173°", "relative_energy_kcal_per_mol": 0.37}
{"conformer": "3", "shape": "C1-Si2-C5-C6 -35°; Si2-C5-C6-O7 101°; C5-C6-O8-N9 -180°; C6-O8-N9-C10 -174°", "relative_energy_kcal_per_mol": 0.38}